Computed conformers of C#CC[C@H]1C[C@H]1[S@@](C)=O (isolated molecules, atoms numbered as in the SMILES, hydrogens last, ±0.1 kcal/mol)

conformer: shape | energy above the lowest (kcal/mol)
1: C2-C3-C4-C5 -153°; C5-C6-S7-C8 -90° | 0.00
2: C2-C3-C4-C5 88°; C5-C6-S7-C8 -89° | 0.33
3: C2-C3-C4-C5 -155°; C5-C6-S7-C8 166° | 0.43
4: C2-C3-C4-C5 86°; C5-C6-S7-C8 160° | 1.69